A distorted molecule, calculated positions (nm) and forces (kJ/mol/nm, ±9). Atoms in the order of the SMILES, hydrogens last

**C=CCNC(=O)[C@H](N)C#N**

Energy above the relaxed shape: 31.2 kJ/mol

atom x y z Fx Fy Fz
C1 0.0041 0.3539 -0.0752 -920 -2309 -515
C2 -0.0484 0.2437 -0.0139 862 483 -2972
C3 -0.0853 0.1120 -0.0877 2411 2361 -200
N4 -0.0060 0.0019 -0.0400 -843 249 -16
C5 -0.0623 -0.0854 0.0440 757 -872 449
O6 -0.1774 -0.0877 0.0823 139 74 -119
C7 0.0416 -0.1902 0.0950 -761 -786 141
N8 0.1647 -0.1946 0.0181 631 -336 194
C9 -0.0268 -0.3230 0.1050 -782 -1961 -71
N10 -0.0724 -0.4319 0.1089 1008 2380 -81
H11 0.0181 0.3507 -0.1846 3 202 680
H12 0.0280 0.4424 -0.0221 172 555 346
H13 -0.0622 0.2429 0.0883 -327 -18 2001
H14 -0.1858 0.0944 -0.0710 -1845 -736 307
H15 -0.0676 0.1268 -0.1943 -66 -50 17
H16 0.0937 -0.0013 -0.0510 171 -26 -88
H17 0.0623 -0.1628 0.1981 212 228 76
H18 0.1513 -0.2479 -0.0676 -7 137 212
H19 0.2414 -0.2409 0.0699 -813 425 -362